Conformers of C=Cc1ccc(SC)o1 (calculated, gas phase, atoms numbered as in the SMILES, hydrogens last, ±0.004 eV)

conformer: shape | energy above the lowest (eV)
- 1: C1-C2-C3-C4 179°; C5-C6-S7-C8 115° | 0.000
- 2: C1-C2-C3-C4 -180°; C5-C6-S7-C8 -1° | 0.040